Isomers (computed, isolated molecules, 298.15 K, machine-learned potential, ±0.011 eV)

**C12H11NO2**

isomer                                     relative enthalpy (eV)
C#C[C@@H]1CC[C@@H]1c1ccc([N+](=O)[O-])cc1  0.062
C#C[C@@H]1CC[C@H]1c1ccc([N+](=O)[O-])cc1   0.000

**C16H16OS**

isomer                              relative enthalpy (eV)
C[S@@](=O)c1cccc(/C=C\Cc2ccccc2)c1  0.047
C[S@@](=O)c1cccc(/C=C/Cc2ccccc2)c1  0.000

**C6H7FO**

isomer                  relative enthalpy (eV)
C#C[C@@]1(F)C[C@@H]1CO  0.029
C#C[C@@]1(F)C[C@H]1CO   0.000

**C13H14O4**

isomer                        relative enthalpy (eV)
C=C(CO/C=C/CC(=O)O)Oc1ccccc1  0.008
C=C(CO/C=C\CC(=O)O)Oc1ccccc1  0.000

**C5H10ClN**

isomer                relative enthalpy (eV)
N[C@@H]1CC[C@@H]1CCl  0.024
N[C@@H]1CC[C@H]1CCl   0.000

**C20H33NOS**

isomer                                                  relative enthalpy (eV)
CC(=O)N[C@@H]1C[C@]2(CCC3CCCCC3)CCC[C@@H]3CC[C@]32S1    0.447
CC(=O)N[C@@H]1C[C@@]2(CCC3CCCCC3)CCC[C@@H]3CC[C@@]32S1  0.000